Calculated geometry (gas phase, Å, at the energy minimum)

C#CN1CCC[C@H]2[C@H](C[C@H]3CCC[C@@H](P(C)C)C3)CC[C@H]21, C19H32NP:

Rotational constants (GHz): 0.642, 0.107, 0.100

53
C19H32NP
H -1.0321 3.4704 3.8440
C 0.3533 -0.5179 0.9257
H 1.1850 -0.6846 1.6202
H -2.0759 -3.0022 -5.8573
C 1.8950 2.8232 0.5931
C -0.6084 -1.2973 -1.2887
C 0.8506 -3.8267 -1.0236
N 1.5370 3.6642 2.9484
H 2.9450 3.0936 0.4988
H 0.9255 -4.8584 -0.6751
C -1.3342 -3.0783 -5.0627
H -1.9541 2.3407 1.7923
C 2.0786 3.0805 5.3783
H -0.2097 -3.1648 0.7241
H -0.6032 1.1529 -0.0095
H -0.1720 -4.3650 -2.8459
P -1.7677 -1.8838 -3.7350
H 0.4813 -1.9682 -2.9989
C 0.2721 0.9739 0.6187
C -0.9178 3.9251 2.8566
C 0.1321 1.8328 1.8963
H -0.3651 -2.8156 -5.4863
H 2.3605 0.7998 0.0454
H -0.0629 1.2110 2.7739
C 0.4342 4.6185 2.7843
H 0.5528 5.1048 1.8140
H 1.2992 3.6468 0.1967
C 1.5399 1.5070 -0.1003
H 2.2203 1.7969 2.4293
H 2.3528 2.8679 6.3797
H 1.3968 1.6137 -1.1747
C -0.9944 2.8606 1.7695
H -4.0586 -2.6465 -3.7161
C -0.3124 -3.6871 -2.0027
H -1.2350 -3.9885 -1.4978
H -1.3034 -4.1109 -4.7147
C 1.5033 2.5183 2.0337
C -0.4478 -2.2441 -2.4819
H -1.7165 4.6586 2.7365
C 1.8111 3.3495 4.2306
H -0.5563 -0.8239 1.4545
H -1.5502 -1.5211 -0.7718
C -3.2234 -2.7554 -3.0248
H -3.5127 -2.2907 -2.0827
C 0.6851 -2.8807 0.1587
H -0.6850 -0.2705 -1.6515
H -3.0439 -3.8179 -2.8596
H -0.9317 3.3499 0.7923
C 0.5383 -1.4276 -0.2862
H 1.4630 -1.1416 -0.8026
H 0.5441 5.3788 3.5543
H 1.7862 -3.5980 -1.5427
H 1.5317 -2.9721 0.8430

C#CN1CCC[C@H]2[C@H](C[C@H]3CCC[C@@H](P(C)C)C3)CC[C@@H]21, C19H32NP:

Rotational constants (GHz): 0.690, 0.107, 0.102

53
C19H32NP
H 0.6136 -0.9206 -1.6377
H 1.1055 -0.3997 3.8747
H -4.9836 2.2046 -1.3640
P 4.7832 0.3202 1.6538
H -6.7338 -0.3358 -4.2962
H -2.6156 2.5137 -0.8493
H 1.3893 1.6051 2.3399
C -3.2012 1.8765 -0.1831
H -1.4350 1.1267 0.8050
C 1.5803 -0.4620 2.8956
C 2.1895 0.8787 2.5057
C -5.0479 0.1588 -2.8629
H 5.1371 2.7469 1.4506
H -3.5351 2.4949 0.6513
H -0.8461 -2.7145 -2.4143
C -4.4239 1.3760 -0.9355
H 0.5100 -2.0135 1.8338
C -5.9572 -0.1152 -3.6091
C 2.4453 -0.3561 0.3029
H -0.4342 -0.5649 2.1082
H 2.7973 1.2739 3.3220
C 0.9261 -0.4315 0.4307
H -3.5129 -2.2577 -3.0024
C 5.5217 0.3105 -0.0296
H -2.8664 0.1389 1.0610
H -1.4351 0.4378 -1.6106
C -2.3228 0.7280 0.3146
H -2.1139 -3.3171 -1.3665
H 0.7763 -2.3100 -0.5788
H 6.4480 1.9463 2.3392
H 4.9122 2.2512 3.1406
H -2.2772 -1.0620 -3.3961
C 0.3249 -1.3142 -0.6566
C -3.2486 -0.6477 -1.5442
C 5.3691 1.9784 2.1905
C -1.9736 -0.1634 -0.8662
C -2.7351 -1.6251 -2.5806
H -3.8461 -1.2017 -0.7987
H 5.2056 -0.5773 -0.5746
H 2.8636 -1.3375 0.5587
H 2.3864 -1.1932 2.9854
C -1.6786 -2.4083 -1.7813
H -1.4968 -1.8901 0.3246
N -4.0291 0.4842 -2.0370
H 3.0350 1.6834 0.6817
H 2.7296 -0.1583 -0.7320
H 0.5419 0.5852 0.2973
C 3.0319 0.7308 1.2226
C -1.1932 -1.4674 -0.6373
C 0.5627 -0.9209 1.8413
H -5.0911 0.8377 -0.2476
H 5.2407 1.1989 -0.5993
H 6.6072 0.2786 0.0597

C#CN1CCC[C@H]2[C@H](C[C@@H]3CCC[C@@H](P(C)C)C3)CC[C@@H]21, C19H32NP:

Rotational constants (GHz): 0.646, 0.109, 0.103

53
C19H32NP
H -2.2314 -2.3276 1.9826
C -0.8450 3.6840 0.4086
C 2.2402 3.0397 -1.7749
C -1.8606 -2.7800 1.0568
C 1.1367 3.5760 -4.2476
H -0.6549 -0.3475 1.6347
C -0.8145 -4.7467 2.2504
H -0.2291 1.4197 -2.7142
H -2.8045 -4.6892 1.4764
C -0.4047 1.4029 -0.5652
H -0.2526 -0.5831 -1.3690
H 0.4173 4.0975 -4.8775
C -1.0988 2.1874 0.5451
H 2.4929 -1.9785 2.3446
H 1.6492 0.1178 1.5661
H 2.1354 3.8034 -4.6193
C 1.8109 -2.0753 1.5031
C -0.6844 3.4578 -2.1092
H -2.4287 4.0151 -0.9858
C 1.5015 -4.7234 2.7327
H 0.9707 2.5005 -4.3329
C -1.3482 4.1872 -0.9366
H 0.1448 -2.3453 2.8416
N 0.5236 -4.2092 1.9547
H -1.3351 4.2265 1.2184
C 0.5015 -2.7504 1.8792
H 0.6707 1.5401 -0.4352
C 2.3782 -5.1941 3.4171
H -2.5452 -2.4914 0.2577
P 0.9919 4.1730 -2.5138
H -1.1882 5.2619 -1.0332
H -1.8536 1.6628 -2.1114
H 2.0789 1.9944 -2.0425
C -0.4521 -2.2890 0.7907
H -1.7824 -0.2416 -0.5754
H 0.2273 3.8845 0.5004
C 1.3605 -0.7113 0.9210
H 2.2663 3.1358 -0.6909
H -1.5513 -4.7484 0.2420
H -1.1368 -4.4063 3.2445
H 2.3065 -2.6798 0.7426
H 3.2135 3.3474 -2.1589
H 1.8324 -0.5368 -0.0476
H -0.0960 -2.7304 -0.1497
H -1.2373 3.7351 -3.0142
C -0.8053 1.9388 -1.9427
C -0.6996 -0.0942 -0.4954
H -0.7353 -5.8314 2.2782
H -2.1779 1.9995 0.4952
H -0.7608 1.8362 1.5217
C -0.1787 -0.7888 0.7531
H 3.1651 -5.6231 3.9835
C -1.8227 -4.3022 1.2008